Tautomers (calculated, isolated molecules, 298.15 K, ±1.2 kJ/mol)

tautomer A,tautomer B,ΔH (A to B) (kJ/mol),ΔG (A to B) (kJ/mol)
Nc1cnon1,N=c1cno[nH]1,96.1,96.1
Nc1cnsn1,N=c1cns[nH]1,96.7,95.0